## Enthalpies of isomers (computed, gas phase, 298.15 K)

### C10H11ClN2O2 (±0.2 kcal/mol)

| isomer | relative enthalpy (kcal/mol) |
| --- | --- |
| CN(/C=C/c1ccc(Cl)cc1)C[N+](=O)[O-] | 0.0 |
| CN(/C=C\c1ccc(Cl)cc1)C[N+](=O)[O-] | 3.4 |

### C16H22N4O2 (±0.9 kcal/mol)

| isomer | relative enthalpy (kcal/mol) |
| --- | --- |
| CC[C@](C)(CC(N)=O)c1ccnn1CNc1cccc(O)c1 | 0.0 |
| COCc1nnc(CCCCN2CCCc3ccncc32)o1 | 35.3 |
| C#C[C@H]1CNC[C@H]2C[C@H](C#CO)[C@@]23[C@@H]1C[C@H](CN)N3/C=N/O | 146.3 |

### C7H6ClNS (±0.5 kcal/mol)

| isomer | relative enthalpy (kcal/mol) |
| --- | --- |
| N#CCc1ccc(CCl)s1 | 0.0 |
| N#C[C@H](Cl)Cc1cccs1 | 1.9 |
| S=C(CCl)c1ccncc1 | 5.7 |